Reaction enthalpies from bond strengths (calculated, gas phase, 298.15 K, bond dissociation enthalpies in kJ/mol, ±1.9 kJ/mol)

O=[N+]([O-])CBr + S → O=[N+]([O-])CS + Br: ΔH -20.6 kJ/mol
  broken: C-Br in O=[N+]([O-])CBr 265.3, S-H in S 380.5
  formed: C-S in O=[N+]([O-])CS 301.7, Br-H in Br 364.7

O=[N+]([O-])CC1CC1 + ClCl → ClC1CC1 + O=[N+]([O-])CCl: ΔH -47.1 kJ/mol
  broken: C-C in O=[N+]([O-])CC1CC1 417.6, Cl-Cl in ClCl 242.0
  formed: C-Cl in ClC1CC1 383.8, C-Cl in O=[N+]([O-])CCl 322.9